# Reaction thermochemistry, calculated (isolated molecules, 298.15 K, from a machine-learned potential, ±0.6 kcal/mol)

reaction,type,heat of reaction (kcal/mol),ΔG (kcal/mol),log10 K
C=Cc1cc(=O)[nH]c(=O)[nH]1 + O (water) → CC(O)c1cc(=O)[nH]c(=O)[nH]1,addition of water to the C=C bond,-10.6,0.8,-0.6
C=Cc1cc(=O)[nH]c(=O)[nH]1 + O[N+](=O)[O-] (nitric acid) → C=Cc1[nH]c(=O)[nH]c(=O)c1[N+](=O)[O-] + O (water),nitration of the aromatic ring with nitric acid,-19.1,-18.0,13.2
FCCPc1ccco1 + ClCl (chlorine) → FCCPc1occc1Cl + Cl (hydrogen chloride),chlorination of the aromatic ring,-26.5,-25.8,18.9
FCCPc1ccco1 + ClCl (chlorine) → FCC(Cl)Pc1ccco1 + Cl (hydrogen chloride),chlorination of a saturated carbon,-27.0,-26.1,19.1
CC=C(O)CC(F)(F)F + ClCl (chlorine) → OC(=CCCl)CC(F)(F)F + Cl (hydrogen chloride),chlorination of a saturated carbon,-27.5,-26.8,19.7
CC=C(O)CC(F)(F)F + BrBr (bromine) → CC(Br)C(O)(Br)CC(F)(F)F,addition of bromine to the C=C bond,-25.6,-12.7,9.3